## Computed geometry (gas phase, Å, at the energy minimum)

25
C9H15Cl
C 0.148 0.739 -1.659
C 1.685 1.170 0.440
H 2.754 1.273 0.636
Cl 0.277 -2.429 0.472
H -1.421 -0.296 -2.705
H -2.365 -0.495 2.116
H 1.284 2.188 0.397
C -1.337 -0.800 1.981
H -2.367 -0.072 -0.473
C -0.396 0.173 1.314
C 1.500 0.510 -0.935
H 1.696 -0.560 -0.851
C -0.847 -1.060 0.588
H -0.942 -1.452 2.745
H -2.213 -1.773 -0.902
C -1.645 -0.871 -0.667
H 2.286 0.906 -1.580
C 1.046 0.435 1.623
H 0.372 1.118 -2.657
H 1.143 1.041 2.526
H -0.144 -1.343 -2.134
H -0.412 1.538 -1.167
H -0.908 1.053 0.942
C -0.762 -0.486 -1.856
H 1.565 -0.506 1.807

Structure: Cl[C@]12CCCCCC[C@@H]1C2

22
C7H12ClNO
H -0.707 1.797 1.429
C -0.201 0.872 1.715
C 0.613 -0.123 -2.295
O 1.661 0.545 -1.606
H -0.764 -1.974 1.044
C -0.604 -0.411 -0.203
H -0.964 -0.818 2.901
N -1.304 -1.142 0.839
C 1.214 1.260 -0.473
H -1.276 0.390 -0.543
H 1.084 -0.599 -3.152
H -0.950 -1.575 -1.984
H 2.088 1.743 -0.044
H 0.458 1.084 2.552
C -1.242 -0.245 2.020
H -0.107 0.619 -2.665
Cl 1.755 -0.869 1.097
H 0.486 2.029 -0.767
C -0.117 -1.147 -1.426
H -2.223 0.192 2.199
C 0.535 0.326 0.505
H 0.563 -1.951 -1.144

Structure: Cl[C@]12CCN[C@@H]1CCOC2

29
C9H17ClN2
C -0.511 0.673 -0.228
H 1.591 -1.474 0.216
C -0.701 -0.409 -1.302
H -0.104 1.556 -0.729
H -0.059 -0.895 -3.293
C -0.138 -0.658 1.898
N 1.629 -0.674 -2.132
H -1.711 -0.312 -1.708
H 2.123 1.167 -1.146
H -2.562 1.312 -0.379
C -1.477 -0.149 2.414
H 2.549 -0.270 1.060
H -1.922 -0.884 3.083
H -0.624 -1.417 -0.888
C -1.839 1.105 0.410
N -2.419 0.149 1.342
C 2.261 0.081 -1.052
Cl 1.011 1.792 1.696
H -1.330 0.768 2.988
H 3.331 -0.111 -1.117
C 1.771 -0.401 0.309
H 2.201 -0.604 -2.962
C 0.272 -0.265 -2.467
H 0.226 0.780 -2.813
H -0.296 -1.630 1.420
H 0.571 -0.812 2.714
H -2.658 -0.706 0.853
C 0.499 0.254 0.852
H -1.684 2.035 0.959

Structure: Cl[C@]12CCNCC[C@H]1CNCC2

29
C9H17ClN2
H -1.475 0.731 1.966
C 0.655 0.322 0.183
H 1.200 1.703 -2.444
H 1.950 -1.053 1.165
C 0.821 0.681 -2.423
H 2.384 0.241 -1.074
H -2.043 -0.945 1.943
H -0.330 -1.520 0.295
C 1.028 0.117 2.695
H -0.533 -0.703 3.711
H -2.324 -0.415 -2.649
C 1.322 -0.000 -1.155
N -0.628 0.750 -2.555
C -0.644 -0.474 0.395
H -2.151 0.796 -0.472
H 0.795 1.173 2.888
H 1.264 -1.086 -1.264
Cl 0.331 2.104 0.275
H 2.513 0.623 1.217
C -1.765 -0.216 -0.603
C -1.399 -0.385 -2.073
C 1.635 -0.016 1.311
H 1.752 -0.210 3.441
H -0.899 -1.352 -2.233
H -0.864 0.952 -3.514
H -2.574 -0.912 -0.361
C -1.164 -0.313 1.818
N -0.150 -0.737 2.777
H 1.290 0.144 -3.260

Structure: Cl[C@]12CCNCC[C@@H]1CNCC2

30
C11H17ClO
H -1.018 -0.964 0.972
C 2.295 -1.256 0.185
H -0.603 1.924 -1.629
H 0.935 -2.345 -1.988
Cl -3.056 1.302 -0.959
H -2.663 1.729 1.714
C -1.390 -0.647 -0.004
C -0.918 2.890 1.032
H -1.074 1.027 2.083
C 1.573 0.081 0.309
H -0.400 -3.025 -1.078
C -0.327 1.478 -0.671
H 1.008 0.096 1.245
C 0.354 -2.236 -1.068
H -0.501 3.389 1.902
C -0.327 -0.872 -1.086
C -1.592 0.870 0.007
O 0.164 2.481 0.204
C 0.640 0.309 -0.878
H 2.280 0.907 0.374
H -0.820 -0.739 -2.054
H -1.573 3.584 0.495
H 0.727 -2.439 1.052
H -2.315 -1.184 -0.199
H 1.818 -3.361 0.041
H 2.978 -1.393 1.025
C -1.648 1.594 1.349
H 1.250 0.465 -1.770
H 2.906 -1.258 -0.724
C 1.297 -2.406 0.120

Structure: Cl[C@]12CCO[C@H]1[C@H]1CCCC[C@H]1C2

30
C11H17ClO
H 1.959 3.633 0.689
H -2.615 -1.541 -0.968
H -1.419 -0.889 -2.084
C -0.949 -0.530 -0.020
H -1.179 -3.364 -1.936
C 1.284 -1.656 -0.151
H -2.249 1.208 -0.500
H 0.710 0.044 -1.294
H 1.967 2.931 2.320
O 1.960 1.582 0.739
H -1.073 -3.262 -0.190
H -2.088 0.878 1.223
C 0.705 -2.604 -1.207
C 0.793 0.808 0.683
H 1.163 -3.590 -1.124
H -1.023 -1.108 0.908
C -0.327 1.782 0.344
C -1.556 0.879 0.271
H 0.556 0.432 1.695
C 0.565 -0.329 -0.277
H 0.969 -2.218 -2.196
H -0.400 3.853 1.080
C -0.004 2.877 1.342
C -1.544 -1.390 -1.119
C 1.551 2.843 1.316
H 2.358 -1.538 -0.298
Cl -0.046 2.492 -1.303
H 1.134 -2.070 0.852
C -0.819 -2.740 -1.117
H -0.382 2.587 2.323

Structure: Cl[C@]12CCO[C@@H]1[C@H]1CCCC[C@@H]1C2